Calculated bond lengths and angles of C[C@@H](c1ccc2ncncc2n1)[C@@H]1C[C@@H]2CCO[C@H]2C1 (isolated molecules, atoms numbered as in the SMILES, hydrogens last)

bond,length (Å)
C1-C2,1.529
C2-C3,1.510
C3:C4,1.423
C4:C5,1.367
C5:C6,1.413
C6:N7,1.361
N7:C8,1.310
C8:N9,1.361
N9:C10,1.311
C10:C11,1.415
C11:N12,1.358
C2-C13,1.531
C13-C14,1.563
C14-C15,1.515
C15-C16,1.516
C16-C17,1.555
C17-O18,1.445
O18-C19,1.410
C19-C20,1.512
N12:C3,1.316
C20-C13,1.569
C11:C6,1.405
C19-C15,1.506

angle,value (degrees)
C1-C2-C3,109.0
C1-C2-C13,111.8
C3-C2-C13,110.8
C2-C3-C4,120.5
C2-C3-N12,117.0
C4-C3-N12,122.5
C3-C4-C5,120.4
C4-C5-C6,118.1
C5-C6-N7,120.8
C5-C6-C11,117.6
N7-C6-C11,121.6
C6-N7-C8,115.9
N7-C8-N9,127.7
C8-N9-C10,116.2